**Calculated proton affinities (isolated molecules, 298.15 K, ±0.5 kcal/mol)**

**Oc1coc(C2CC2)n1**

ion formed	atom	proton affinity (kcal/mol)
Oc1coc(C2CC2)[nH+]1	N	215.6
[OH2+]c1coc(C2CC2)n1	O	172.7

**Oc1coc(O)n1**

ion formed	atom	proton affinity (kcal/mol)
Oc1coc(O)[nH+]1	N	208.9
Oc1nc([OH2+])co1	O	167.8
Oc1coc([OH2+])n1	O	154.6